# Reaction enthalpies from bond strengths, calculated (gas phase, 298.15 K, bond dissociation enthalpies in kcal/mol, ±0.5 kcal/mol)

NC(=O)c1cocc1[N+](=O)[O-] + ammonia (N) → urea (NC(N)=O) + O=[N+]([O-])c1ccoc1: ΔH -2.7 kcal/mol
  broken: C-C in NC(=O)c1cocc1[N+](=O)[O-] 109.7, N-H in ammonia (N) 107.2
  formed: C-N in urea (NC(N)=O) 96.9, C-H in O=[N+]([O-])c1ccoc1 122.7